Electron affinities of radicals (calculated, gas phase, 298.15 K, ±2 kJ/mol)

| radical | anion | electron affinity (kJ/mol) |
| --- | --- | --- |
| [NH]c1cnccc1F | [NH-]c1cnccc1F | 197.7 |
| [NH]c1ccncc1[N+](=O)[O-] | [NH-]c1ccncc1[N+](=O)[O-] | 317.7 |
| [O]C(=O)c1ccncc1-c1ccccc1 | O=C([O-])c1ccncc1-c1ccccc1 | 379.7 |